Electron affinities of radicals (calculated, isolated molecules, 298.15 K, ±0.02 eV)

radical,anion,electron affinity (eV)
O=CC=C[CH]C(=O)O,O=CC=C[CH-]C(=O)O,2.634
[O]C(=O)CC=CC=O,O=CC=CCC(=O)[O-],3.958
[O]CCC=CC=O,O=CC=CCC[O-],2.406